Tautomeric equilibria, computed (gas phase, 298.15 K, ±1.7 to 4 kJ/mol)

tautomer A	tautomer B	ΔH (A to B) (kJ/mol)	ΔG (A to B) (kJ/mol)
Cc1ccc(C(N=c2nc[nH]s2)C(F)F)cc1C(=O)OC(=N)O	Cc1ccc(C(Nc2ncns2)C(F)F)cc1C(=O)OC(N)=O	-145.5	-145.9
Cc1ccc(C(N=c2nc[nH]s2)C(F)F)cc1C(=O)OC(N)=O	Cc1ccc(C(Nc2ncns2)C(F)F)cc1C(=O)OC(N)=O	-75.7	-75.1
Cc1ccc(C(N=c2[nH]cns2)C(F)F)cc1C(=O)OC(=N)O	Cc1ccc(C(Nc2ncns2)C(F)F)cc1C(=O)OC(N)=O	-102.3	-104.1
Cc1ccc(C(Nc2ncns2)C(F)F)cc1C(=O)OC(=N)O	Cc1ccc(C(Nc2ncns2)C(F)F)cc1C(=O)OC(N)=O	-66.9	-70.3
Cc1ccc(CC=NCOc2nnsn2)c(C)c1	Cc1ccc(C=CNCOc2nnsn2)c(C)c1	-8.8	-7.6
C=c1ccc(=CNO)[nH]1	Cc1ccc(C=NO)[nH]1	-129.9	-129.6
Cc1ccc(CN=O)[nH]1	Cc1ccc(C=NO)[nH]1	-90.0	-85.6
CC1C=CC(=C=NO)C(=S)C1	Cc1ccc(C=NO)c(S)c1	-195.8	-196.3
CC1=CC(=S)C(=CNO)C=C1	Cc1ccc(C=NO)c(S)c1	-53.0	-56.1
C=C1C=CC(C=NO)C(S)=C1	Cc1ccc(C=NO)c(S)c1	-120.4	-120.9
CC1=CC(=S)C(C=NO)C=C1	Cc1ccc(C=NO)c(S)c1	-113.2	-115.0
Cc1ccc(CN=O)cc1Cc1ccns1	Cc1ccc(C=NO)cc1Cc1ccns1	-77.0	-75.5
C=c1ccc(=CNO)cc1Cc1ccns1	Cc1ccc(C=NO)cc1Cc1ccns1	-138.0	-138.5
Cc1ccc(COC(OC(O)=C(O)c2ncon2)S(N)(=O)=O)cc1	Cc1ccc(COC(OC(=O)C(O)c2ncon2)S(N)(=O)=O)cc1	-72.9	-77.6
Cc1ccc(COC(OC(=O)C(=O)C2N=CON2)S(N)(=O)=O)cc1	Cc1ccc(COC(OC(=O)C(O)c2ncon2)S(N)(=O)=O)cc1	-106.7	-107.3
Cc1ccc(COC(OC(=O)C(O)=C2N=CON2)S(N)(=O)=O)cc1	Cc1ccc(COC(OC(=O)C(O)c2ncon2)S(N)(=O)=O)cc1	-84.8	-86.4
Cc1ccc(COC(OC(O)C(=O)c2ncon2)S(N)(=O)=O)cc1	Cc1ccc(COC(OC(=O)C(O)c2ncon2)S(N)(=O)=O)cc1	-67.8	-67.5
Cc1ccc(CC2=NC=NC2=C(O)O)c(C(=O)O)c1C=NO	Cc1ccc(Cc2[nH]cnc2C(=O)O)c(C(=O)O)c1C=NO	-121.1	-121.0
Cc1ccc(Cc2nc[nH]c2C(=O)O)c(C(=O)O)c1C=NO	Cc1ccc(Cc2[nH]cnc2C(=O)O)c(C(=O)O)c1C=NO	-23.2	-23.5
Cc1ccc(CC2=NC=NC2C(=O)O)c(C(=O)O)c1CN=O	Cc1ccc(Cc2[nH]cnc2C(=O)O)c(C(=O)O)c1C=NO	-175.0	-171.3
Cc1ccc(Cc2[nH]cnc2C(=O)O)c(C(=O)O)c1CN=O	Cc1ccc(Cc2[nH]cnc2C(=O)O)c(C(=O)O)c1C=NO	-71.7	-72.0
CC1=C(Cl)C([N+](=O)[O-])C(=NC(O)=CN=Cc2ccncc2)C=C1	Cc1ccc(NC(=O)CN=Cc2ccncc2)c([N+](=O)[O-])c1Cl	-156.3	-152.9
CC1=C(Cl)C(=[N+]([O-])O)C(=NC(=O)CN=Cc2ccncc2)C=C1	Cc1ccc(NC(=O)CN=Cc2ccncc2)c([N+](=O)[O-])c1Cl	-176.0	-177.8
Cc1ccc(NC(O)=CN=Cc2ccncc2)c([N+](=O)[O-])c1Cl	Cc1ccc(NC(=O)CN=Cc2ccncc2)c([N+](=O)[O-])c1Cl	-66.0	-66.1
Cc1ccc(N=C(O)C=NC=C2C=CNC=C2)c([N+](=O)[O-])c1Cl	Cc1ccc(NC(=O)CN=Cc2ccncc2)c([N+](=O)[O-])c1Cl	-106.4	-105.2
Cc1ccc(=NN)[nH]c1	Cc1ccc(NN)nc1	-38.7	-37.8
Cc1ccc(NO)cc1N=c1cccc(S(C)(=O)=O)[nH]1	Cc1ccc(NO)cc1Nc1cccc(S(C)(=O)=O)n1	-54.0	-51.8
Cc1ccc(=NO)[nH]c1	Cc1ccc(NO)nc1	-15.5	-17.5